Computed isomers of C8H9F3O4 (isolated molecules, 298.15 K, machine-learned potential, ±0.011 eV)

isomer	enthalpy above the lowest of these (eV)
CC(=O)C[C@@H](O)/C=C/C(=O)OC(F)(F)F	0.026
CC(=O)C[C@@H](O)/C=C\C(=O)OC(F)(F)F	0.000